Reaction enthalpies from bond strengths, computed (isolated molecules, 298.15 K, bond dissociation enthalpies in kcal/mol, machine-learned potential, ±0.5 kcal/mol):

C#CC1CCN(C=C)C1 + hydrogen fluoride (F) → C=CF + C#CC1CCNC1; broken C-N in C#CC1CCN(C=C)C1 94.6, F-H in hydrogen fluoride (F) 136.3; formed C-F in C=CF 124.1, N-H in C#CC1CCNC1 91.9; ΔH 230.9 - 216.0 = 14.9 kcal/mol

C#CC1CCN(Cl)C1 + methane (C) → propyne (C#CC) + ClN1CCCC1; broken C-C in C#CC1CCN(Cl)C1 122.2, C-H in methane (C) 104.7; formed C-C in propyne (C#CC) 126.2, C-H in ClN1CCCC1 97.9; ΔH 226.9 - 224.1 = 2.8 kcal/mol

C#CC1CCN(N)C1 + bromine (BrBr) → NBr + C#CC1CCN(Br)C1; broken N-N in C#CC1CCN(N)C1 60.3, Br-Br in bromine (BrBr) 46.0; formed N-Br in NBr 52.1, N-Br in C#CC1CCN(Br)C1 44.7; ΔH 106.3 - 96.8 = 9.5 kcal/mol

C#CC1CCN(O)C1 + hydrogen sulfide (S) → C#CC1CCN(S)C1 + water (O); broken N-O in C#CC1CCN(O)C1 59.9, S-H in hydrogen sulfide (S) 90.9; formed N-S in C#CC1CCN(S)C1 59.4, O-H in water (O) 118.6; ΔH 150.8 - 178.0 = -27.2 kcal/mol